Computed isomers of C8H12FN5S (isolated molecules, 298.15 K, machine-learned potential, ±0.2 kcal/mol):

isomer,relative enthalpy (kcal/mol)
F[C@H]1CCC[C@H]1/N=N/c1nnc(CS)[nH]1,0.8
F[C@H]1CCC[C@@H]1/N=N/c1nnc(CS)[nH]1,0.0